# Bond strengths of COCOC(=O)C(N)Cl (calculated, gas phase, 298.15 K, from a machine-learned potential, ±2 kJ/mol)

bond: radicals formed | bond dissociation enthalpy (kJ/mol)
- N-H: COCOC(=O)C([NH])Cl + hydrogen atom, [H] | 446.7
- C-H: [CH2]OCOC(=O)C(N)Cl + hydrogen atom, [H] | 411.6
- C-H: CO[CH]OC(=O)C(N)Cl + hydrogen atom, [H] | 411.3
- C-O: COC[O] + NC(Cl)[C]=O | 410.3
- C-O: [CH2]OC + NC(Cl)C([O])=O | 388.6
- C-O: methoxy radical, C[O] + [CH2]OC(=O)C(N)Cl | 374.0
- C-C: COCO[C]=O + N[CH]Cl | 358.1
- C-H: COCOC(=O)[C](N)Cl + hydrogen atom, [H] | 354.4
- C-N: COCOC(=O)[CH]Cl + amino radical, [NH2] | 349.4
- C-O: methyl radical, [CH3] + NC(Cl)C(=O)OC[O] | 348.0
- C-Cl: COCOC(=O)[CH]N + chlorine atom, [Cl] | 280.3